One bond to hydrogen stretched or pressed: calculated positions (Å) and forces (eV/Å, ±0.009); atoms in the order of the SMILES, hydrogens last

| molecule | bond | relaxed length (Å) | length (Å) | force on H, away from its neighbour (eV/Å) | energy above the relaxed shape (eV) |
| --- | --- | --- | --- | --- | --- |
| C=CCc1ccc(Oc2ccccc2)cc1 | C6–H23 | 1.082 | 0.951 | 6.703 | 0.383 |
| O=C(CB(O)O)B(O)O | O9–H15 | 0.964 | 1.253 | -5.655 | 1.132 |

C=CCc1ccc(Oc2ccccc2)cc1

atom x y z Fx Fy Fz
C1 -4.430 1.296 0.690 -0.015 0.026 -0.011
C2 -3.979 2.514 0.393 0.014 -0.018 0.005
C3 -2.533 2.896 0.213 -0.005 -0.033 0.004
C4 -1.568 1.756 0.377 -0.020 0.005 -0.029
C5 -1.164 0.998 -0.722 -0.008 0.056 0.132
C6 -0.310 -0.088 -0.577 -1.792 3.465 5.176
C7 0.153 -0.421 0.690 -0.060 0.087 0.074
O8 0.939 -1.530 0.912 -0.005 0.007 -0.004
C9 1.985 -1.778 0.053 -0.016 0.003 0.006
C10 2.771 -0.761 -0.476 -0.026 0.001 0.005
C11 3.855 -1.093 -1.281 -0.007 -0.002 0.004
C12 4.157 -2.423 -1.551 -0.002 0.016 0.007
C13 3.364 -3.429 -1.009 -0.011 -0.040 0.001
C14 2.274 -3.111 -0.208 0.026 0.008 -0.016
C15 -0.233 0.317 1.800 0.027 -0.027 0.000
C16 -1.092 1.397 1.636 -0.014 0.017 0.012
H17 -5.489 1.111 0.802 0.014 0.001 -0.002
H18 -3.757 0.461 0.828 0.007 -0.013 0.003
H19 -4.691 3.321 0.263 -0.008 0.013 0.003
H20 -2.412 3.339 -0.778 0.001 0.012 -0.004
H21 -2.293 3.688 0.927 0.003 0.013 0.007
H22 -1.530 1.257 -1.707 -0.003 -0.009 -0.025
H23 -0.041 -0.600 -1.332 1.881 -3.597 -5.334
H24 2.537 0.272 -0.258 0.007 -0.001 -0.002
H25 4.471 -0.305 -1.690 0.009 0.015 -0.013
H26 5.002 -2.672 -2.175 0.009 -0.007 -0.010
H27 3.590 -4.466 -1.213 -0.002 0.014 0.004
H28 1.645 -3.877 0.222 -0.002 -0.007 0.005
H29 0.141 0.036 2.773 -0.002 0.001 0.016
H30 -1.397 1.969 2.503 0.001 -0.003 -0.011

O=C(CB(O)O)B(O)O

atom x y z Fx Fy Fz
O1 -0.942 -1.669 -1.176 0.022 -0.073 -0.011
C2 -0.764 -0.741 -0.398 0.000 0.028 0.034
C3 -0.505 0.654 -0.880 -0.043 -0.046 -0.033
B4 1.027 1.029 -0.742 0.022 0.000 0.011
O5 1.841 0.190 -0.051 0.019 0.009 -0.015
O6 1.571 2.159 -1.281 -0.011 -0.012 0.011
B7 -0.773 -1.093 1.169 -0.022 -0.512 -0.290
O8 -0.744 -0.096 2.086 0.001 0.093 0.036
O9 -0.847 -2.396 1.518 -0.226 -3.100 -4.131
H10 -0.837 0.751 -1.915 0.007 0.011 -0.015
H11 -1.067 1.361 -0.262 0.005 -0.011 0.008
H12 2.746 0.507 -0.014 -0.016 -0.005 0.001
H13 0.941 2.698 -1.759 -0.001 0.008 -0.006
H14 -0.759 -0.426 2.987 -0.002 -0.014 0.022
H15 -0.902 -3.089 0.475 0.243 3.622 4.377